A relaxed molecule: calculated positions (Å); atoms in the order of the SMILES, hydrogens last

## O[SiH2]Cc1cccs1

16
O[SiH2]Cc1cccs1
O -1.430 1.805 -1.155
Si -0.687 2.198 0.253
C 0.902 1.214 0.431
C 0.600 -0.245 0.296
C 0.552 -0.998 -0.847
C 0.145 -2.343 -0.616
C -0.119 -2.589 0.699
S 0.128 -1.189 1.657
H -1.554 0.869 -1.317
H -1.537 1.891 1.423
H -0.422 3.643 0.182
H 1.601 1.514 -0.351
H 1.373 1.434 1.392
H 0.820 -0.603 -1.817
H 0.060 -3.091 -1.389
H -0.431 -3.511 1.157

Aromatic bonds: C4:C5, C4:S8, C5:C6, C6:C7, C7:S8